Bonds broken and formed (computed, gas phase, 298.15 K, bond dissociation enthalpies in kJ/mol, ±2 kJ/mol):

ON=Cc1cnoc1 + chlorine (ClCl) -> ON=Cc1conc1Cl + hydrogen chloride (Cl): ΔH -110.7 kJ/mol
  broken: C-H in ON=Cc1cnoc1 490.5, Cl-Cl in chlorine (ClCl) 242.0
  formed: C-Cl in ON=Cc1conc1Cl 412.1, H-Cl in hydrogen chloride (Cl) 431.1

ON=Cc1conc1O + methane (C) -> Cc1conc1O + C=NO: ΔH 35.2 kJ/mol
  broken: C-C in ON=Cc1conc1O 512.0, C-H in methane (C) 438.0
  formed: C-C in Cc1conc1O 474.4, C-H in C=NO 440.4

ON=Cc1cscn1 + hydrogen chloride (Cl) -> ON=CCl + c1cscn1: ΔH 55.3 kJ/mol
  broken: C-C in ON=Cc1cscn1 479.3, Cl-H in hydrogen chloride (Cl) 431.1
  formed: C-Cl in ON=CCl 375.8, C-H in c1cscn1 479.3

ON=Cc1n[nH]cc1F + hydrogen ([H][H]) -> hydrogen fluoride (F) + ON=Cc1cc[nH]n1: ΔH -115.5 kJ/mol
  broken: F-C in ON=Cc1n[nH]cc1F 528.3, H-H in hydrogen ([H][H]) 435.4
  formed: F-H in hydrogen fluoride (F) 570.3, C-H in ON=Cc1cc[nH]n1 508.9

ON=Cc1ncccn1 + hydrogen sulfide (S) -> ON=CS + pyrimidine (c1cncnc1): ΔH 23.3 kJ/mol
  broken: C-C in ON=Cc1ncccn1 451.1, S-H in hydrogen sulfide (S) 380.5
  formed: C-S in ON=CS 352.9, C-H in pyrimidine (c1cncnc1) 455.4

ON=Cc1ncno1 + water (O) -> Oc1ncno1 + C=NO: ΔH 31.9 kJ/mol
  broken: C-C in ON=Cc1ncno1 490.2, O-H in water (O) 496.4
  formed: C-O in Oc1ncno1 514.3, C-H in C=NO 440.4

ON=Cc1ncon1 + hydrogen sulfide (S) -> Sc1ncon1 + C=NO: ΔH 34.0 kJ/mol
  broken: C-C in ON=Cc1ncon1 487.7, S-H in hydrogen sulfide (S) 380.5
  formed: C-S in Sc1ncon1 393.8, C-H in C=NO 440.4